# Electron affinities of radicals (calculated, isolated molecules, 298.15 K, ±2 kJ/mol)

radical: anion | electron affinity (kJ/mol)
- COC(=O)[CH]C(C)(C)C1CC1: COC(=O)[CH-]C(C)(C)C1CC1 | 166.5
- COC(=O)[CH]C(C)(C)C(C)(C)C: COC(=O)[CH-]C(C)(C)C(C)(C)C | 168.7
- COC(=O)[CH]C(C)(C)C=O: COC(=O)[CH-]C(C)(C)C=O | 206.0
- COC(=O)[CH]C(C)(C)C(N)=O: COC(=O)[CH-]C(C)(C)C(N)=O | 216.9
- COC(=O)[CH]C(C)(C)C(=O)O: COC(=O)[CH-]C(C)(C)C(=O)O | 250.8
- COC(=O)CC(C)(C)C([NH])=O: COC(=O)CC(C)(C)C([NH-])=O | 289.3
- COC(=O)CC(C)(C)C([O])=O: COC(=O)CC(C)(C)C(=O)[O-] | 345.1